Enthalpies of homolysis (calculated, gas phase, 298.15 K, from a machine-learned potential, ±0.02 eV)

**O=C1CCC(C2CO2)N1**

bond: radicals formed; enthalpy of homolysis (eV)
- C-C: O=C1CC[CH]N1 + [CH]1CO1; 3.930
- C-H: O=C1CC[C](C2CO2)N1 + [H]; 3.938
- C-H: O=C1[CH]CC(C2CO2)N1 + [H]; 4.140
- C-H: O=C1C[CH]C(C2CO2)N1 + [H]; 4.269
- C-H: O=C1CCC([C]2CO2)N1 + [H]; 4.467
- C-H: O=C1CCC(C2[CH]O2)N1 + [H]; 4.508
- N-H: O=C1CCC(C2CO2)[N]1 + [H]; 4.757

**COC(=O)c1cc2cccc(C3CC3)c2[nH]1**

- C-O: [CH3] + [O]C(=O)c1cc2cccc(C3CC3)c2[nH]1; 3.879
- N-H: COC(=O)C1=Cc2cccc(C3CC3)c2[N]1 + [H]; 4.119
- C-H: COC(=O)c1cc2cccc([C]3CC3)c2[nH]1 + [H]; 4.157
- C-H: [CH2]OC(=O)c1cc2cccc(C3CC3)c2[nH]1 + [H]; 4.299
- C-O: C[O] + O=[C]c1cc2cccc(C3CC3)c2[nH]1; 4.381
- C-H: COC(=O)c1cc2cccc(C3[CH]C3)c2[nH]1 + [H]; 4.729
- C-H: COC(=O)c1cc2c[c]cc(C3CC3)c2[nH]1 + [H]; 4.900
- C-H: COC(=O)c1cc2cc[c]c(C3CC3)c2[nH]1 + [H]; 4.910
- C-H: COC(=O)c1cc2[c]ccc(C3CC3)c2[nH]1 + [H]; 4.920
- C-C: COC(=O)c1cc2ccc[c]c2[nH]1 + [CH]1CC1; 4.961
- C-C: CO[C]=O + [c]1cc2cccc(C3CC3)c2[nH]1; 5.063
- C-H: COC(=O)c1[c]c2cccc(C3CC3)c2[nH]1 + [H]; 5.224

**CCc1cccnc1P(=O)(O)O**

- C-C: [CH3] + [CH2]c1cccnc1P(=O)(O)O; 3.430
- C-H: C[CH]c1cccnc1P(=O)(O)O + [H]; 3.833
- C-P: CCc1[c]nccc1 + O=[P](O)O; 4.267
- C-H: [CH2]Cc1cccnc1P(=O)(O)O + [H]; 4.414
- C-C: [CH2]C + O=P(O)(O)c1[c]cccn1; 4.578
- C-H: CCc1cc[c]nc1P(=O)(O)O + [H]; 4.736
- C-H: CCc1[c]ccnc1P(=O)(O)O + [H]; 4.875
- O-H: CCc1cccnc1P([O])(=O)O + [H]; 4.925
- C-H: CCc1c[c]cnc1P(=O)(O)O + [H]; 4.929
- O-P: CCc1cccnc1[P](=O)O + [OH]; 5.182